# Bond lengths and angles of Sc1ccc2cccc(-c3ccccc3)c2c1, calculated (gas phase, atoms numbered as in the SMILES, hydrogens last)

bond: length (Å)
S1-C2: 1.762
C2:C3: 1.417
C3:C4: 1.367
C4:C5: 1.417
C5:C6: 1.414
C6:C7: 1.370
C7:C8: 1.409
C8:C9: 1.378
C9-C10: 1.483
C10:C11: 1.396
C11:C12: 1.391
C12:C13: 1.390
C13:C14: 1.392
C14:C15: 1.390
C9:C16: 1.429
C16:C17: 1.419
C17:C2: 1.373
C16:C5: 1.421
C15:C10: 1.398
S1-H18: 1.337
C3-H19: 1.082
C4-H20: 1.082
C6-H21: 1.082
C7-H22: 1.081
C8-H23: 1.082
C11-H24: 1.082
C12-H25: 1.081
C13-H26: 1.081
C14-H27: 1.081
C15-H28: 1.082
C17-H29: 1.081

angle: value (degrees)
S1-C2-C3: 116.4
S1-C2-C17: 123.3
C3-C2-C17: 120.2
C2-C3-C4: 119.9
C3-C4-C5: 121.2
C4-C5-C6: 121.2
C4-C5-C16: 118.9
C6-C5-C16: 119.9
C5-C6-C7: 120.4
C6-C7-C8: 120.0
C7-C8-C9: 121.6
C8-C9-C10: 119.2
C8-C9-C16: 119.3
C10-C9-C16: 121.5